Bonds broken and formed (calculated, isolated molecules, 298.15 K, bond dissociation enthalpies in kJ/mol, from a machine-learned potential, ±2 kJ/mol)

COC(=O)c1cccc(F)c1 + ammonia (N) -> Nc1cccc(F)c1 + methyl formate (COC=O)
Broken: C-C in COC(=O)c1cccc(F)c1 449.7, N-H in ammonia (N) 448.6
Formed: C-N in Nc1cccc(F)c1 437.7, C-H in methyl formate (COC=O) 415.9
ΔH = 898.3 - 853.6 = 44.7 kJ/mol

CC(=O)CC(O)CC(N)=O + methane (C) -> CCC(N)=O + CC(=O)CCO
Broken: C-C in CC(=O)CC(O)CC(N)=O 358.2, C-H in methane (C) 438.0
Formed: C-C in CCC(N)=O 362.3, C-H in CC(=O)CCO 396.0
ΔH = 796.2 - 758.3 = 37.9 kJ/mol